Computed reaction enthalpies from bond strengths (isolated molecules, 298.15 K, bond dissociation enthalpies in kJ/mol, ±2 kJ/mol):

CB(C)CCCl + Br -> ClCCBr + CBC; broken C-B in CB(C)CCCl 424.9, Br-H in Br 364.7; formed C-Br in ClCCBr 293.3, B-H in CBC 434.2; ΔH 789.6 - 727.5 = 62.1 kJ/mol

COC(=O)CCCCC(N)=O + Cl -> COC(=O)CC(Cl)CCC(N)=O + [H][H]; broken C-H in COC(=O)CCCCC(N)=O 414.0, Cl-H in Cl 431.1; formed C-Cl in COC(=O)CC(Cl)CCC(N)=O 350.7, H-H in [H][H] 435.4; ΔH 845.1 - 786.1 = 59.0 kJ/mol